One bond to hydrogen stretched or pressed, calculated positions (Å) and forces (kJ/mol/Å, ±0.9). Atoms in the order of the SMILES, hydrogens last

molecule                        bond    relaxed length (Å)  length (Å)  force on H, away from its neighbour (kJ/mol/Å)  energy above the relaxed shape (kJ/mol)
C=C[C@H](OC/C=C\S)c1ccc(Cl)cc1  C5–H20  1.091               1.005       350.8                                           14.0
C=C(C)N1CCN=N1                  C5–H15  1.087               0.956       617.4                                           35.1
C=C[C@H](OC/C=C/C=O)Oc1ccccc1   C6–H23  1.086               1.001       362.6                                           14.4
Nc1ccc([C@H]2C=C2OC(F)(F)F)cc1  N1–H17  1.007               0.886       793.2                                           42.0

C=C[C@H](OC/C=C\S)c1ccc(Cl)cc1:

atom  x (Å)   y (Å)   z (Å)   Fx (kJ/mol/Å)  Fy (kJ/mol/Å)  Fz (kJ/mol/Å)
C1    2.874   -0.747  -1.356  -2.2           0.1            0.8
C2    2.132   0.251   -0.880  4.0            -0.7           -1.9
C3    0.927   0.085   -0.005  -3.1           -2.8           1.3
O4    0.799   -1.292  0.316   10.8           1.8            -5.1
C5    -0.307  -1.598  1.162   277.5          -52.9          171.4
C6    -0.339  -0.850  2.467   3.8            -4.7           -0.3
C7    0.684   -0.721  3.319   3.0            0.9            3.2
S8    2.322   -1.306  3.139   -1.3           0.7            0.0
C9    -0.319  0.616   -0.682  -0.8           2.1            2.9
C10   -1.062  1.640   -0.105  0.7            -1.0           0.2
C11   -2.221  2.115   -0.714  1.0            0.8            1.9
C12   -2.632  1.543   -1.907  1.4            -1.7           -2.0
Cl13  -4.074  2.116   -2.674  -1.3           0.3            -0.8
C14   -1.908  0.514   -2.502  0.1            -0.2           0.9
C15   -0.751  0.060   -1.886  -1.0           -1.4           -2.4
H16   2.642   -1.775  -1.123  0.4            0.5            0.3
H17   3.727   -0.546  -1.986  0.7            0.3            -0.2
H18   2.374   1.279   -1.124  -0.5           0.3            -0.4
H19   1.081   0.659   0.916   0.4            0.2            0.5
H20   -1.167  -1.440  0.667   -298.6         56.6           -175.2
H21   -0.214  -2.669  1.346   5.7            -1.4           4.1
H22   -1.284  -0.405  2.752   -0.3           0.5            0.4
H23   0.541   -0.193  4.252   0.2            0.6            1.0
H24   2.211   -1.675  1.855   -0.1           -0.2           -0.6
H25   -0.738  2.070   0.835   -0.4           0.2            -0.2
H26   -2.799  2.911   -0.270  -0.2           0.3            0.1
H27   -2.249  0.086   -3.433  0.1            0.5            0.1
H28   -0.173  -0.735  -2.338  -0.2           0.2            -0.1

C=C(C)N1CCN=N1:

atom  x (Å)   y (Å)   z (Å)   Fx (kJ/mol/Å)  Fy (kJ/mol/Å)  Fz (kJ/mol/Å)
C1    1.748   1.012   0.464   -2.0           -0.7           2.6
C2    0.709   0.265   0.862   -0.5           -0.3           -1.3
C3    0.406   -0.028  2.297   2.0            0.0            -0.4
N4    -0.150  -0.318  -0.069  -7.3           -2.5           7.9
C5    -0.177  0.041   -1.478  -483.4         200.4          274.0
C6    -1.453  -0.676  -1.898  -4.6           5.8            1.1
N7    -2.164  -0.936  -0.623  -0.9           0.2            -1.4
N8    -1.396  -0.733  0.337   2.8            1.8            3.5
H9    2.419   1.421   1.202   0.3            0.3            -0.9
H10   1.953   1.212   -0.576  1.3            0.3            -0.7
H11   -0.551  0.400   2.586   -1.2           0.1            0.6
H12   1.190   0.388   2.923   -0.7           -0.1           -0.3
H13   0.340   -1.102  2.467   0.2            0.2            -0.6
H14   -0.237  1.127   -1.590  -10.1          6.4            3.9
H15   0.605   -0.279  -1.926  503.5          -210.0         -289.1
H16   -1.254  -1.645  -2.357  1.6            0.0            -0.1
H17   -2.095  -0.103  -2.560  -0.6           -1.9           1.1

C=C[C@H](OC/C=C/C=O)Oc1ccccc1:

atom  x (Å)   y (Å)   z (Å)   Fx (kJ/mol/Å)  Fy (kJ/mol/Å)  Fz (kJ/mol/Å)
C1    -1.870  0.262   -2.568  -0.3           -0.3           -0.2
C2    -1.156  -0.652  -1.917  0.4            -2.2           -1.2
C3    0.007   -0.360  -1.016  0.2            -0.4           3.0
O4    -0.139  -0.997  0.233   0.8            1.5            -3.6
C5    -1.243  -0.549  0.999   5.7            -3.9           -0.4
C6    -2.099  -1.688  1.435   258.5          -82.8          -210.9
C7    -1.936  -2.964  1.074   7.1            -2.9           -5.7
C8    -2.866  -3.986  1.563   0.7            2.6            -0.4
O9    -2.809  -5.159  1.266   0.5            0.6            0.3
O10   0.138   1.030   -0.893  -0.7           0.9            -0.2
C11   1.315   1.523   -0.387  0.7            2.0            -0.1
C12   2.287   0.747   0.237   1.5            -1.4           0.9
C13   3.447   1.365   0.704   -1.3           -1.5           -0.7
C14   3.633   2.732   0.565   6.1            -0.3           3.6
C15   2.646   3.497   -0.050  -4.1           0.2            -3.1
C16   1.491   2.898   -0.527  1.6            -2.4           2.2
H17   -1.640  1.313   -2.485  0.3            0.9            0.1
H18   -2.693  -0.033  -3.201  -0.5           0.2            -0.1
H19   -1.388  -1.707  -2.007  -0.1           1.2            0.7
H20   0.926   -0.785  -1.425  0.7            -0.5           -0.6
H21   -0.866  -0.017  1.877   -0.9           0.2            -1.9
H22   -1.849  0.163   0.432   0.4            0.3            -0.4
H23   -2.854  -1.450  2.047   -273.5         87.0           221.6
H24   -1.132  -3.277  0.424   1.0            -1.9           -1.0
H25   -3.657  -3.613  2.240   -0.9           -0.7           0.7
H26   2.138   -0.311  0.386   0.1            0.6            -0.2
H27   4.201   0.762   1.190   -1.1           1.0            -0.9
H28   4.535   3.200   0.934   -2.2           -0.9           -0.8
H29   2.778   4.563   -0.165  0.5            1.3            0.2
H30   0.718   3.473   -1.015  -1.2           1.6            -1.0

Nc1ccc([C@H]2C=C2OC(F)(F)F)cc1:

atom  x (Å)   y (Å)   z (Å)   Fx (kJ/mol/Å)  Fy (kJ/mol/Å)  Fz (kJ/mol/Å)
N1    0.477   -4.215  0.021   -723.6         249.7          -100.3
C2    0.376   -2.854  -0.278  -14.9          1.4            1.9
C3    -0.762  -2.348  -0.908  0.8            1.7            0.4
C4    -0.889  -0.986  -1.143  -3.9           -0.3           -1.9
C5    0.107   -0.091  -0.758  1.5            -0.2           -0.2
C6    -0.033  1.375   -1.020  -0.2           3.0            0.5
C7    -1.287  2.142   -0.546  -2.8           0.1            -0.9
C8    -0.180  2.333   0.085   1.4            -2.5           -1.9
O9    0.540   2.908   1.074   -1.5           1.7            2.1
C10   -0.180  3.685   1.934   3.2            0.3            2.8
F11   -1.099  2.984   2.583   0.0            -0.1           -0.8
F12   -0.795  4.680   1.307   0.1            0.1            -0.8
F13   0.670   4.188   2.806   -1.9           -0.7           -1.8
C14   1.241   -0.603  -0.130  0.3            -0.3           -0.4
C15   1.377   -1.963  0.112   1.0            -2.5           0.2
H16   -0.050  -4.812  -0.596  -8.3           8.1            6.4
H17   1.310   -4.505  0.109   744.1          -259.2         92.0
H18   -1.553  -3.026  -1.205  0.0            0.1            -0.1
H19   -1.782  -0.612  -1.628  1.8            -0.4           0.9
H20   0.448   1.724   -1.933  -0.3           -0.8           0.9
H21   -2.335  2.301   -0.699  1.7            0.3            0.1
H22   2.027   0.073   0.182   0.1            0.1            -0.1
H23   2.258   -2.338  0.615   1.1            0.6            0.7